**Enthalpies of isomers (calculated, gas phase, 298.15 K)**

**C10H19NO2 (±1 kJ/mol)**

isomer,ΔH relative to the lowest isomer listed (kJ/mol)
CC(=O)N[C@@H]1CCC[C@H](CO)CC1,0.0
CC(=O)N[C@@H]1CCC[C@@H](CO)CC1,1.4

**C11H12BClN4O5S (±1.4 kJ/mol)**

isomer,ΔH relative to the lowest isomer listed (kJ/mol)
N#Cc1nc(C(=O)OC[C@@H]2N[C@H](B(O)O)NC[C@@H]2C=O)c(Cl)s1,0.0
N#Cc1nc(C(=O)OC[C@@H]2N[C@@H](B(O)O)NC[C@@H]2C=O)c(Cl)s1,3.3
N#Cc1nc(C(=O)OC[C@@H]2N[C@H](B(O)O)NC[C@H]2C=O)c(Cl)s1,3.7
N#Cc1nc(C(=O)OC[C@@H]2N[C@@H](B(O)O)NC[C@H]2C=O)c(Cl)s1,15.1

**C13H22N2O (±1.1 kJ/mol)**

isomer,ΔH relative to the lowest isomer listed (kJ/mol)
CN[C@@H]1C[C@@H](C#N)C[C@@]2(CO)CCCC[C@H]12,0.0
CN[C@@H]1C[C@@H](C#N)C[C@@]2(CO)CCCC[C@@H]12,12.0
CN[C@@H]1C[C@@H](C#N)C[C@]2(CO)CCCC[C@H]12,13.8
CN[C@@H]1C[C@@H](C#N)C[C@]2(CO)CCCC[C@@H]12,21.1

**C7H12O2 (±1.7 kJ/mol)**

isomer,ΔH relative to the lowest isomer listed (kJ/mol)
CC(=O)C(=O)C(C)(C)C,0.0
CCC(=O)C(=O)C(C)C,1.7
CC(C)(C)C(=O)CC=O,12.4

**C5H10ClNO3S (±2 kJ/mol)**

isomer,ΔH relative to the lowest isomer listed (kJ/mol)
NS(=O)(=O)[C@@H]1CC[C@@](O)(Cl)C1,0.0
CS(=O)(=O)[C@@H]1CN(Cl)CCO1,215.0

**C11H9F2N (±1 kJ/mol)**

isomer,ΔH relative to the lowest isomer listed (kJ/mol)
N#Cc1ccc(C/C=C/C(F)F)cc1,0.0
N#Cc1ccc(C/C=C\C(F)F)cc1,8.9